Computed bonds broken and formed (gas phase, 298.15 K, bond dissociation enthalpies in kJ/mol, from a machine-learned potential, ±2 kJ/mol):

OCCC=NCc1ccccc1 + CCl -> CC=NCc1ccccc1 + OCCCl
Broken: C-C in OCCC=NCc1ccccc1 393.4, C-Cl in CCl 349.7
Formed: C-C in CC=NCc1ccccc1 382.1, C-Cl in OCCCl 360.0
ΔH = 743.1 - 742.1 = 1.0 kJ/mol

COC(=O)COC(=O)CC(N)=O + O -> CO + NC(=O)CC(=O)OCC(=O)O
Broken: C-O in COC(=O)COC(=O)CC(N)=O 382.9, O-H in O 496.4
Formed: C-O in CO 384.1, O-H in NC(=O)CC(=O)OCC(=O)O 468.9
ΔH = 879.3 - 853.0 = 26.3 kJ/mol

C#CCC1CCC(B(O)O)C1 + ClCl -> C#CCCl + OB(O)C1CCC(Cl)C1
Broken: C-C in C#CCC1CCC(B(O)O)C1 316.4, Cl-Cl in ClCl 242.0
Formed: C-Cl in C#CCCl 291.3, C-Cl in OB(O)C1CCC(Cl)C1 349.2
ΔH = 558.4 - 640.5 = -82.1 kJ/mol

CCCNCc1ccccc1 + F -> CCF + CNCc1ccccc1
Broken: C-C in CCCNCc1ccccc1 341.1, F-H in F 570.3
Formed: C-F in CCF 473.2, C-H in CNCc1ccccc1 387.6
ΔH = 911.4 - 860.8 = 50.6 kJ/mol